Distorted molecules: computed positions (Å) and forces (kcal/mol/Å, ±0.2); atoms in the order of the SMILES, hydrogens last

## C[Si](C)(C)COCCCO

Energy above the relaxed shape: 16.4 kcal/mol

atom x y z Fx Fy Fz
C1 -1.188 -2.078 -0.592 13.3 -12.0 -18.9
Si2 -1.466 -0.318 -1.115 9.0 -0.1 10.1
C3 -2.049 -0.237 -2.858 20.2 -10.3 -21.6
C4 -2.670 0.499 0.043 -9.6 4.2 -17.3
C5 0.186 0.604 -1.002 -5.0 -1.1 -27.9
O6 0.648 0.584 0.311 23.4 -2.5 12.6
C7 1.964 1.183 0.462 -95.0 62.4 74.4
C8 2.329 1.048 1.991 62.0 51.4 -104.3
C9 2.471 -0.327 2.385 10.4 -37.8 23.9
O10 1.224 -0.957 2.518 26.1 -26.6 59.1
H11 -0.806 -2.169 0.415 -0.4 1.0 7.9
H12 -2.110 -2.656 -0.674 1.3 -1.0 1.1
H13 -0.422 -2.558 -1.251 -14.2 7.1 8.9
H14 -2.217 0.773 -3.187 0.5 13.3 -2.9
H15 -2.984 -0.741 -2.976 -15.9 -10.3 -0.1
H16 -1.346 -0.712 -3.586 -9.5 8.3 14.3
H17 -3.655 0.013 0.018 6.2 1.4 2.0
H18 -2.817 1.547 -0.244 0.7 -3.2 3.2
H19 -2.270 0.463 1.038 1.8 0.7 13.8
H20 0.041 1.633 -1.378 2.0 0.1 4.8
H21 0.936 0.157 -1.688 -5.8 0.1 3.6
H22 2.644 0.771 -0.165 49.1 -36.0 -43.5
H23 1.791 2.274 0.188 14.6 -24.4 7.0
H24 1.680 1.600 2.564 -39.7 25.2 31.1
H25 3.305 1.623 1.974 -15.0 -18.6 13.3
H26 2.955 -0.352 3.366 -1.7 -8.5 -2.4
H27 3.095 -0.875 1.675 4.0 -0.7 0.4
H28 0.706 -0.741 1.795 -32.8 17.8 -52.7

## NCCCc1ccc(N)cc1

Energy above the relaxed shape: 184.3 kcal/mol

atom x y z Fx Fy Fz
N1 -1.933 -2.527 0.865 39.8 145.8 -81.6
C2 -1.451 -2.099 -0.739 325.2 374.4 642.9
C3 0.018 -2.331 -0.801 6.9 -5.9 22.3
C4 0.980 -1.667 0.155 -83.2 13.6 129.6
C5 0.787 -0.208 0.276 32.6 92.8 -58.7
C6 1.565 0.568 -0.754 -41.8 67.9 57.9
C7 1.451 2.011 -0.756 -27.6 4.2 0.9
C8 0.553 2.851 0.128 79.7 -166.9 -56.8
N9 0.514 4.135 0.150 -59.4 138.3 1.6
C10 -0.061 2.090 1.002 -100.0 -62.6 123.5
C11 -0.005 0.613 1.106 -15.9 -5.1 17.9
H12 -1.887 -3.436 0.812 3.1 -146.9 -0.2
H13 -2.881 -2.264 0.909 -30.3 6.1 2.2
H14 -1.839 -2.392 -1.329 -367.3 -283.8 -530.8
H15 -1.721 -0.818 -0.668 21.7 -86.0 -10.6
H16 0.179 -3.377 -0.637 4.2 -21.0 -15.2
H17 0.284 -1.988 -1.748 18.0 -1.6 -47.4
H18 2.014 -1.847 0.109 25.1 -17.9 -16.5
H19 0.646 -1.938 1.302 20.1 -7.3 -60.5
H20 2.315 0.127 -1.392 -4.0 -5.8 -4.3
H21 1.866 2.655 -1.534 14.7 -14.9 -1.2
H22 -0.443 4.462 0.537 54.0 -10.4 -18.2
H23 0.636 4.522 -0.769 3.3 11.9 -2.7
H24 -0.820 2.673 1.852 49.7 -41.5 -55.5
H25 -0.667 0.115 1.932 31.3 22.5 -38.5